# Heats of reaction, computed (gas phase, 298.15 K, ±0.9 kcal/mol)

reaction	type	heat of reaction (kcal/mol)	ΔG (kcal/mol)
C#Cc1cccc(S(=O)(=O)NCBr)c1 + hydrogen, [H][H] → C=Cc1cccc(S(=O)(=O)NCBr)c1	hydrogenation of the C#C bond to C=C	-41.7	-33.0
C#Cc1cccc(S(=O)(=O)NCBr)c1 + ammonia, N → C#Cc1cccc(S(=O)(=O)NCN)c1 + hydrogen bromide, Br	exchange of bromine for amino	3.2	3.1
C#Cc1cccc(S(=O)(=O)NCBr)c1 + chlorine, ClCl → C#Cc1ccc(Cl)c(S(=O)(=O)NCBr)c1 + hydrogen chloride, Cl	chlorination of the aromatic ring	-26.9	-26.0
C#Cc1cccc(S(=O)(=O)NCBr)c1 + hydrogen chloride, Cl → C#Cc1cccc(S(=O)(=O)NCCl)c1 + hydrogen bromide, Br	exchange of bromine for chlorine	2.1	1.8
C#Cc1cccc(S(=O)(=O)NCBr)c1 + chlorine, ClCl → C#Cc1cccc(S(=O)(=O)NC(Cl)Br)c1 + hydrogen chloride, Cl	chlorination of a saturated carbon	-24.1	-23.3
C#Cc1cccc(S(=O)(=O)NCBr)c1 + nitric acid, O[N+](=O)[O-] → C#Cc1ccc([N+](=O)[O-])c(S(=O)(=O)NCBr)c1 + water, O	nitration of the aromatic ring with nitric acid	-24.6	-22.6
C#Cc1cccc(S(=O)(=O)NCBr)c1 + chlorine, ClCl → C#Cc1cc(S(=O)(=O)NCBr)ccc1Cl + hydrogen chloride, Cl	chlorination of the aromatic ring	-27.8	-27.1
C#Cc1cccc(S(=O)(=O)NCBr)c1 + nitric acid, O[N+](=O)[O-] → C#Cc1cccc(S(=O)(=O)NCBr)c1[N+](=O)[O-] + water, O	nitration of the aromatic ring with nitric acid	-22.6	-20.5
C#Cc1cccc(S(=O)(=O)NCC#N)c1 + chlorine, ClCl → C#Cc1cccc(S(=O)(=O)NC(Cl)C#N)c1 + hydrogen chloride, Cl	chlorination of a saturated carbon	-24.4	-23.5
C#Cc1cccc(S(=O)(=O)NCC#N)c1 + chlorine, ClCl → C#Cc1cccc(S(=O)(=O)NCC#N)c1Cl + hydrogen chloride, Cl	chlorination of the aromatic ring	-26.2	-25.2
C#Cc1cccc(S(=O)(=O)NCC#N)c1 + nitric acid, O[N+](=O)[O-] → C#Cc1cc(S(=O)(=O)NCC#N)ccc1[N+](=O)[O-] + water, O	nitration of the aromatic ring with nitric acid	-23.1	-21.5
C#Cc1cccc(S(=O)(=O)NCC#N)c1 + water, O → C#Cc1cccc(S(=O)(=O)NCC(N)=O)c1	addition of water to the C≡N bond	-22.8	-11.3
C#Cc1cccc(S(=O)(=O)NCC#N)c1 + methane, C → acetylene, C#C + Cc1cccc(S(=O)(=O)NCC#N)c1	exchange of groups with methane	6.5	5.8
C#Cc1cccc(S(=O)(=O)NCC#N)c1 + chlorine, ClCl → C#Cc1cc(Cl)cc(S(=O)(=O)NCC#N)c1 + hydrogen chloride, Cl	chlorination of the aromatic ring	-27.9	-27.2
C#Cc1cccc(S(=O)(=O)NCC#N)c1 + nitric acid, O[N+](=O)[O-] → C#Cc1cccc(S(=O)(=O)NCC#N)c1[N+](=O)[O-] + water, O	nitration of the aromatic ring with nitric acid	-22.7	-20.7
C#Cc1cccc(S(=O)(=O)NCC#N)c1 + hydrogen, [H][H] → C=Cc1cccc(S(=O)(=O)NCC#N)c1	hydrogenation of the C#C bond to C=C	-41.7	-32.9
C#Cc1cccc(S(=O)(=O)NCC(=O)O)c1 + methanol, CO → C#Cc1cccc(S(=O)(=O)NCC(=O)OC)c1 + water, O	esterification with methanol	-7.0	-5.5
C#Cc1cccc(S(=O)(=O)NCC(=O)O)c1 + chlorine, ClCl → C#Cc1ccc(Cl)c(S(=O)(=O)NCC(=O)O)c1 + hydrogen chloride, Cl	chlorination of the aromatic ring	-27.5	-26.6
C#Cc1cccc(S(=O)(=O)NCC(=O)O)c1 → C#Cc1cccc(S(=O)(=O)NC)c1 + carbon dioxide, O=C=O	loss of carbon dioxide	-7.8	-19.1
C#Cc1cccc(S(=O)(=O)NCC(=O)O)c1 + hydrogen, [H][H] → C=Cc1cccc(S(=O)(=O)NCC(=O)O)c1	hydrogenation of the C#C bond to C=C	-43.0	-34.1
C#Cc1cccc(S(=O)(=O)NCC(=O)O)c1 + chlorine, ClCl → C#Cc1cccc(S(=O)(=O)NC(Cl)C(=O)O)c1 + hydrogen chloride, Cl	chlorination of a saturated carbon	-26.2	-25.3
C#Cc1cccc(S(=O)(=O)NCC(=O)O)c1 + chlorine, ClCl → C#Cc1cccc(S(=O)(=O)NCC(=O)O)c1Cl + hydrogen chloride, Cl	chlorination of the aromatic ring	-25.2	-24.2
C#Cc1cccc(S(=O)(=O)NCC(=O)O)c1 + methylamine, CN → C#Cc1cccc(S(=O)(=O)NCC(=O)NC)c1 + water, O	condensation of the acid with methylamine	-10.5	-9.5
C#Cc1cccc(S(=O)(=O)NCC(=O)O)c1 + methane, C → acetylene, C#C + Cc1cccc(S(=O)(=O)NCC(=O)O)c1	exchange of groups with methane	5.7	5.0
C#Cc1cccc(S(=O)(=O)NCC(C)(C)C)c1 + chlorine, ClCl → C#Cc1cccc(S(=O)(=O)NC(Cl)C(C)(C)C)c1 + hydrogen chloride, Cl	chlorination of a saturated carbon	-31.7	-30.7
C#Cc1cccc(S(=O)(=O)NCC(C)(C)C)c1 + hydrogen, [H][H] → C=Cc1cccc(S(=O)(=O)NCC(C)(C)C)c1	hydrogenation of the C#C bond to C=C	-41.6	-32.8
C#Cc1cccc(S(=O)(=O)NCC(C)(C)C)c1 + methane, C → C#Cc1cccc(S(=O)(=O)NC)c1 + neopentane, CC(C)(C)C	exchange of groups with methane	4.8	3.3
C#Cc1cccc(S(=O)(=O)NCC(C)(C)C)c1 + nitric acid, O[N+](=O)[O-] → C#Cc1cc(S(=O)(=O)NCC(C)(C)C)ccc1[N+](=O)[O-] + water, O	nitration of the aromatic ring with nitric acid	-23.8	-22.3
C#Cc1cccc(S(=O)(=O)NCC(C)(C)C)c1 + chlorine, ClCl → C#Cc1cc(S(=O)(=O)NCC(C)(C)C)ccc1Cl + hydrogen chloride, Cl	chlorination of the aromatic ring	-27.9	-27.2
C#Cc1cccc(S(=O)(=O)NCC(C)(C)C)c1 + methane, C → acetylene, C#C + Cc1cccc(S(=O)(=O)NCC(C)(C)C)c1	exchange of groups with methane	7.2	6.4
C#Cc1cccc(S(=O)(=O)NCC(C)(C)C)c1 + chlorine, ClCl → C#Cc1cccc(S(=O)(=O)NCC(C)(C)CCl)c1 + hydrogen chloride, Cl	chlorination of a saturated carbon	-29.0	-27.9
C#Cc1cccc(S(=O)(=O)NCC(C)(C)C)c1 + chlorine, ClCl → C#Cc1cc(Cl)cc(S(=O)(=O)NCC(C)(C)C)c1 + hydrogen chloride, Cl	chlorination of the aromatic ring	-28.1	-27.5
C#Cc1cccc(S(=O)(=O)NCC(C)=O)c1 + hydrogen cyanide, C#N → C#Cc1cccc(S(=O)(=O)NCC(C)(O)C#N)c1	addition of hydrogen cyanide to the carbonyl group	-10.5	1.2
C#Cc1cccc(S(=O)(=O)NCC(C)=O)c1 + chlorine, ClCl → C#Cc1cc(Cl)cc(S(=O)(=O)NCC(C)=O)c1 + hydrogen chloride, Cl	chlorination of the aromatic ring	-28.0	-27.3
C#Cc1cccc(S(=O)(=O)NCC(C)=O)c1 + hydroxylamine, NO → C#Cc1cccc(S(=O)(=O)NCC(C)=NO)c1 + water, O	oxime formation	-10.1	-8.5
C#Cc1cccc(S(=O)(=O)NCC(C)=O)c1 + water, O → C#Cc1cccc(S(=O)(=O)NCC(C)(O)O)c1	hydration of the carbonyl group	-7.0	5.0
C#Cc1cccc(S(=O)(=O)NCC(C)=O)c1 + chlorine, ClCl → C#Cc1ccc(Cl)c(S(=O)(=O)NCC(C)=O)c1 + hydrogen chloride, Cl	chlorination of the aromatic ring	-25.5	-25.1
C#Cc1cccc(S(=O)(=O)NCC(C)=O)c1 + hydrogen, [H][H] → C=Cc1cccc(S(=O)(=O)NCC(C)=O)c1	hydrogenation of the C#C bond to C=C	-41.6	-32.8
C#Cc1cccc(S(=O)(=O)NCC(C)=O)c1 + chlorine, ClCl → C#Cc1cccc(S(=O)(=O)NC(Cl)C(C)=O)c1 + hydrogen chloride, Cl	chlorination of a saturated carbon	-26.8	-26.1
C#Cc1cccc(S(=O)(=O)NCC(C)=O)c1 + hydrogen, [H][H] → C#Cc1cccc(S(=O)(=O)NCC(C)O)c1	hydrogenation of the C=O bond	-14.1	-4.7
C#Cc1cccc(S(=O)(=O)NCC(C)C)c1 + chlorine, ClCl → C#Cc1cccc(S(=O)(=O)NCC(C)CCl)c1 + hydrogen chloride, Cl	chlorination of a saturated carbon	-29.0	-27.8
C#Cc1cccc(S(=O)(=O)NCC(C)C)c1 + nitric acid, O[N+](=O)[O-] → C#Cc1cccc(S(=O)(=O)NCC(C)C)c1[N+](=O)[O-] + water, O	nitration of the aromatic ring with nitric acid	-22.5	-20.5
C#Cc1cccc(S(=O)(=O)NCC(C)C)c1 + methane, C → C#Cc1cccc(S(=O)(=O)NCCC)c1 + ethane, CC	exchange of groups with methane	4.6	3.2
C#Cc1cccc(S(=O)(=O)NCC(C)C)c1 + hydrogen, [H][H] → C=Cc1cccc(S(=O)(=O)NCC(C)C)c1	hydrogenation of the C#C bond to C=C	-41.6	-32.8
C#Cc1cccc(S(=O)(=O)NCC(C)C)c1 + chlorine, ClCl → C#Cc1cccc(S(=O)(=O)NC(Cl)C(C)C)c1 + hydrogen chloride, Cl	chlorination of a saturated carbon	-32.3	-31.1
C#Cc1cccc(S(=O)(=O)NCC(C)C)c1 + nitric acid, O[N+](=O)[O-] → C#Cc1ccc([N+](=O)[O-])c(S(=O)(=O)NCC(C)C)c1 + water, O	nitration of the aromatic ring with nitric acid	-24.3	-22.4
C#Cc1cccc(S(=O)(=O)NCC(C)C)c1 + chlorine, ClCl → C#Cc1cc(Cl)cc(S(=O)(=O)NCC(C)C)c1 + hydrogen chloride, Cl	chlorination of the aromatic ring	-28.1	-27.5
C#Cc1cccc(S(=O)(=O)NCC(C)C)c1 + chlorine, ClCl → C#Cc1cc(S(=O)(=O)NCC(C)C)ccc1Cl + hydrogen chloride, Cl	chlorination of the aromatic ring	-27.9	-27.2
C#Cc1cccc(S(=O)(=O)NCC2CC2)c1 + hydrogen, [H][H] → C=Cc1cccc(S(=O)(=O)NCC2CC2)c1	hydrogenation of the C#C bond to C=C	-41.5	-32.7
C#Cc1cccc(S(=O)(=O)NCC2CC2)c1 + chlorine, ClCl → C#Cc1ccc(Cl)c(S(=O)(=O)NCC2CC2)c1 + hydrogen chloride, Cl	chlorination of the aromatic ring	-25.8	-24.9
C#Cc1cccc(S(=O)(=O)NCC2CC2)c1 + hydrogen, [H][H] → C#Cc1cccc(S(=O)(=O)NCC(C)C)c1	opening of the three-membered ring with hydrogen	-37.5	-29.5
C#Cc1cccc(S(=O)(=O)NCC2CC2)c1 + chlorine, ClCl → C#Cc1cccc(S(=O)(=O)NCC2CC2)c1Cl + hydrogen chloride, Cl	chlorination of the aromatic ring	-26.1	-25.1
C#Cc1cccc(S(=O)(=O)NCC2CC2)c1 + hydrogen, [H][H] → C#Cc1cccc(S(=O)(=O)NCCCC)c1	opening of the three-membered ring with hydrogen	-35.6	-27.5
C#Cc1cccc(S(=O)(=O)NCC2CC2)c1 + nitric acid, O[N+](=O)[O-] → C#Cc1cccc(S(=O)(=O)NCC2CC2)c1[N+](=O)[O-] + water, O	nitration of the aromatic ring with nitric acid	-22.6	-20.6
C#Cc1cccc(S(=O)(=O)NCC2CC2)c1 + methane, C → acetylene, C#C + Cc1cccc(S(=O)(=O)NCC2CC2)c1	exchange of groups with methane	7.1	6.4
C#Cc1cccc(S(=O)(=O)NCC2CC2)c1 + methane, C → C#Cc1cccc(S(=O)(=O)NC)c1 + methylcyclopropane, CC1CC1	exchange of groups with methane	5.4	2.8
C#Cc1cccc(S(=O)(=O)NCC=C)c1 + hydrogen chloride, Cl → C#Cc1cccc(S(=O)(=O)NCCCCl)c1	addition of hydrogen chloride to the C=C bond	-16.1	-4.8
C#Cc1cccc(S(=O)(=O)NCC=C)c1 + chlorine, ClCl → C#Cc1cc(S(=O)(=O)NCC=C)ccc1Cl + hydrogen chloride, Cl	chlorination of the aromatic ring	-27.8	-27.1
C#Cc1cccc(S(=O)(=O)NCC=C)c1 + chlorine, ClCl → C#Cc1cc(Cl)cc(S(=O)(=O)NCC=C)c1 + hydrogen chloride, Cl	chlorination of the aromatic ring	-28.0	-27.4
C#Cc1cccc(S(=O)(=O)NCC=C)c1 + hydrogen, [H][H] → C=CCNS(=O)(=O)c1cccc(C=C)c1	hydrogenation of the C#C bond to C=C	-41.6	-32.9
C#Cc1cccc(S(=O)(=O)NCC=C)c1 + hydrogen chloride, Cl → C#Cc1cccc(S(=O)(=O)NCC(C)Cl)c1	addition of hydrogen chloride to the C=C bond	-18.9	-7.5
C#Cc1cccc(S(=O)(=O)NCC=C)c1 + water, O → C#Cc1cccc(S(=O)(=O)NCC(C)O)c1	addition of water to the C=C bond	-14.3	-2.1
C#Cc1cccc(S(=O)(=O)NCC=C)c1 + methane, C → acetylene, C#C + C=CCNS(=O)(=O)c1cccc(C)c1	exchange of groups with methane	7.1	6.3
C#Cc1cccc(S(=O)(=O)NCC=C)c1 + hydrogen bromide, Br → C#Cc1cccc(S(=O)(=O)NCC(C)Br)c1	addition of hydrogen bromide to the C=C bond	-20.6	-9.0